# Calculated bond dissociation enthalpies of C=Cc1c[nH]c2cc(N(C)C)ccc12 (gas phase, 298.15 K, from a machine-learned potential, ±0.03 eV)

bond  radicals formed                                       bond dissociation enthalpy (eV)
C-N   C=Cc1c[nH]c2cc([N]C)ccc12 + methyl radical ([CH3])    2.912
N-H   C=CC1=C[N]c2cc(N(C)C)ccc21 + hydrogen atom ([H])      3.578
C-H   [CH2]N(C)c1ccc2c(C=C)c[nH]c2c1 + hydrogen atom ([H])  3.886
C-N   C=Cc1c[nH]c2c[c]ccc12 + C[N]C                         4.067
C-H   C=[C]c1c[nH]c2cc(N(C)C)ccc12 + hydrogen atom ([H])    4.469
C-H   [CH]=Cc1c[nH]c2cc(N(C)C)ccc12 + hydrogen atom ([H])   4.789
C-H   C=Cc1c[nH]c2cc(N(C)C)[c]cc12 + hydrogen atom ([H])    4.822
C-H   C=Cc1c[nH]c2cc(N(C)C)c[c]c12 + hydrogen atom ([H])    4.823
C-H   C=Cc1c[nH]c2[c]c(N(C)C)ccc12 + hydrogen atom ([H])    4.880
C-H   C=Cc1[c][nH]c2cc(N(C)C)ccc12 + hydrogen atom ([H])    5.167
C-C   vinyl radical ([CH]=C) + CN(C)c1ccc2[c]c[nH]c2c1      5.352